**Reaction enthalpies from bond strengths, computed (gas phase, 298.15 K, bond dissociation enthalpies in kJ/mol, ±2 kJ/mol)**

CCCC=CC(=O)CC(C)C + O (water) → CCCC=CC(=O)CO + CCC (propane); broken C-C in CCCC=CC(=O)CC(C)C 344.0, O-H in O (water) 496.4; formed C-O in CCCC=CC(=O)CO 377.8, C-H in CCC (propane) 411.8; ΔH 840.4 - 789.6 = 50.8 kJ/mol